# Tautomeric equilibria (computed, gas phase, 298.15 K, ±0.2 to 0.7 kcal/mol)

| tautomer A | tautomer B | ΔH (A to B) (kcal/mol) | ΔG (A to B) (kcal/mol) |
| --- | --- | --- | --- |
| N#CCCC=NO | N#CCCCN=O | 16.0 | 15.9 |
| N#CCC=NO | N#CCCN=O | 14.6 | 14.5 |
| N#Cc1ccc(CC=NO)cc1 | N#Cc1ccc(CCN=O)cc1 | 15.3 | 15.1 |
| NC(=O)C(Cc1ccccc1)=NO | NC(=O)C(Cc1ccccc1)N=O | 19.5 | 18.9 |
| N=C(O)C(Cc1ccccc1)N=O | NC(=O)C(Cc1ccccc1)N=O | -12.9 | -13.1 |
| N=C(O)C(Cc1ccccc1)=NO | NC(=O)C(Cc1ccccc1)N=O | 7.7 | 6.4 |
| N=C(O)C=C(CCO)NO | NC(=O)CC(CCO)N=O | -7.2 | -7.9 |
| NC(O)=CC(CCO)=NO | NC(=O)CC(CCO)N=O | 1.4 | 0.5 |
| NC(=O)CC(CCO)=NO | NC(=O)CC(CCO)N=O | 18.8 | 17.9 |
| NC(=O)C=C(CCO)NO | NC(=O)CC(CCO)N=O | 7.9 | 7.3 |
| NC(O)=CC=NO | NC(=O)CCN=O | 3.4 | 2.7 |
| NC(O)=CCN=O | NC(=O)CCN=O | -21.0 | -21.7 |
| NC(=O)CC=NO | NC(=O)CCN=O | 15.0 | 14.5 |
| NCC(CC(F)F)=NO | NCC(CC(F)F)N=O | 17.9 | 17.7 |
| N=C1C=CC(=C(CN)NO)C=C1 | NCC(N=O)c1ccc(N)cc1 | -12.5 | -13.6 |
| NCC(=NO)c1ccc(N)cc1 | NCC(N=O)c1ccc(N)cc1 | 17.2 | 16.5 |
| NCC=NO | NCCN=O | 14.9 | 14.6 |
| Nc1ccc(C(=CCC(=O)O)NO)cc1 | Nc1ccc(C(CCC(=O)O)N=O)cc1 | 3.8 | 3.0 |
| Nc1ccc(C(CC=C(O)O)=NO)cc1 | Nc1ccc(C(CCC(=O)O)N=O)cc1 | -3.5 | -4.5 |
| Nc1ccc(C(CCC(=O)O)=NO)cc1 | Nc1ccc(C(CCC(=O)O)N=O)cc1 | 18.1 | 17.8 |
| Nc1ccc(C(=CC=C(O)O)NO)cc1 | Nc1ccc(C(CCC(=O)O)N=O)cc1 | -11.5 | -11.9 |
| N=C1C=CC(=C(Cc2ccco2)NO)C=C1 | Nc1ccc(C(Cc2ccco2)N=O)cc1 | -13.4 | -13.8 |
| Nc1ccc(C(Cc2ccco2)=NO)cc1 | Nc1ccc(C(Cc2ccco2)N=O)cc1 | 18.0 | 17.4 |
| Nc1ccc(C(=Cc2ccco2)NO)cc1 | Nc1ccc(C(Cc2ccco2)N=O)cc1 | 8.3 | 8.0 |
| Nc1ccc(CC(=NO)c2ccco2)cc1 | Nc1ccc(CC(N=O)c2ccco2)cc1 | 19.1 | 18.2 |